**Bonds broken and formed, computed (isolated molecules, 298.15 K, bond dissociation enthalpies in kcal/mol, from a machine-learned potential, ±0.4 kcal/mol)**

CC=CCF + ClCl -> CCl + FCC=CCl
Broken: C-C in CC=CCF 102.4, Cl-Cl in ClCl 57.8
Formed: C-Cl in CCl 83.6, C-Cl in FCC=CCl 94.8
ΔH = 160.2 - 178.4 = -18.2 kcal/mol